Reaction enthalpies from bond strengths, calculated (isolated molecules, 298.15 K, bond dissociation enthalpies in kcal/mol, from a machine-learned potential, ±0.6 kcal/mol)

COc1ccc(C[SiH2]B(O)O)cc1 + CCl -> COc1ccc(C)cc1 + OB(O)[SiH2]CCl
Broken: C-C in COc1ccc(C[SiH2]B(O)O)cc1 102.4, C-Cl in CCl 83.6
Formed: C-C in COc1ccc(C)cc1 103.7, C-Cl in OB(O)[SiH2]CCl 82.3
ΔH = 186.0 - 186.0 = 0.0 kcal/mol

CC(=O)NC=CCO + C -> CCC=CNC(C)=O + O
Broken: C-O in CC(=O)NC=CCO 78.5, C-H in C 104.7
Formed: C-C in CCC=CNC(C)=O 72.4, O-H in O 118.6
ΔH = 183.2 - 191.0 = -7.8 kcal/mol

COC(=O)CC=COP(=O)(OC)OC + Br -> CBr + COP(=O)(OC)OC=CCC(=O)O
Broken: C-O in COC(=O)CC=COP(=O)(OC)OC 87.4, Br-H in Br 87.2
Formed: C-Br in CBr 70.2, O-H in COP(=O)(OC)OC=CCC(=O)O 108.9
ΔH = 174.6 - 179.1 = -4.5 kcal/mol

COCC(=O)CC1CC1 + Cl -> COCC(=O)Cl + CC1CC1
Broken: C-C in COCC(=O)CC1CC1 80.6, Cl-H in Cl 103.0
Formed: C-Cl in COCC(=O)Cl 84.0, C-H in CC1CC1 98.5
ΔH = 183.6 - 182.5 = 1.1 kcal/mol